## Proton affinities (calculated, isolated molecules, 298.15 K, from a machine-learned potential, ±0.5 kcal/mol)

### CP(C)(=O)c1cccc(CN)c1

ion formed: atom, proton affinity (kcal/mol)
CP(C)(=[OH+])c1cccc(CN)c1: O, 226.6
CP(C)(=O)c1cccc(C[NH3+])c1: N, 221.2

### CC(C)(C)CC(=O)Nc1cccc(C#N)c1

CC(C)(C)CC(=[OH+])Nc1cccc(C#N)c1: O, 209.1
CC(C)(C)CC(=O)Nc1cccc(C#[NH+])c1: N, 199.0

### NC=CCCc1ccccc1

[NH3+]C=CCCc1ccccc1: N, 220.6

### [N-]=[N+]=NC(=O)CCCN

[N-]=[N+]=NC(=O)CCC[NH3+]: N, 229.0

### CCc1ccc(Br)c(C(=O)OC)c1

CCc1ccc(Br)c(C(=[OH+])OC)c1: O, 210.2
CCc1ccc(Br)c(C(=O)[OH+]C)c1: O, 189.4